**Electron affinities of radicals, calculated (gas phase, 298.15 K, ±0.5 kcal/mol)**

{"radical": "[C]#CC1CC(C(=O)OC)CO1", "anion": "[C-]#CC1CC(C(=O)OC)CO1", "electron_affinity_kcal_per_mol": 75.6}
{"radical": "C#CC1C[C](C(=O)OC)CO1", "anion": "C#CC1C[C-](C(=O)OC)CO1", "electron_affinity_kcal_per_mol": 41.5}
{"radical": "COC1Cc2cncnc2CC1[N]O", "anion": "COC1Cc2cncnc2CC1[N-]O", "electron_affinity_kcal_per_mol": 23.6}
{"radical": "COC1Cc2cncnc2CC1N[O]", "anion": "COC1Cc2cncnc2CC1N[O-]", "electron_affinity_kcal_per_mol": 25.0}
{"radical": "[O]CCCC(Cl)OC(F)(F)F", "anion": "[O-]CCCC(Cl)OC(F)(F)F", "electron_affinity_kcal_per_mol": 57.6}